Computed reaction enthalpies from bond strengths (isolated molecules, 298.15 K, bond dissociation enthalpies in kcal/mol, machine-learned potential, ±0.5 kcal/mol):

CCC(=O)S + hydrogen ([H][H]) → ethane (CC) + O=CS; broken C-C in CCC(=O)S 81.3, H-H in hydrogen ([H][H]) 104.1; formed C-H in ethane (CC) 101.0, C-H in O=CS 86.5; ΔH 185.4 - 187.5 = -2.1 kcal/mol

3-chloromethylpyridine (ClCc1cccnc1) + hydrogen ([H][H]) → pyridine (c1ccncc1) + chloromethane (CCl); broken C-C in 3-chloromethylpyridine (ClCc1cccnc1) 100.8, H-H in hydrogen ([H][H]) 104.1; formed C-H in pyridine (c1ccncc1) 113.1, C-H in chloromethane (CCl) 99.1; ΔH 204.9 - 212.2 = -7.3 kcal/mol

FC(F)C1OC1Cl + chlorine (ClCl) → FC(F)C1OC1(Cl)Cl + hydrogen chloride (Cl); broken C-H in FC(F)C1OC1Cl 102.6, Cl-Cl in chlorine (ClCl) 57.8; formed C-Cl in FC(F)C1OC1(Cl)Cl 83.1, H-Cl in hydrogen chloride (Cl) 103.0; ΔH 160.4 - 186.1 = -25.7 kcal/mol

CC(N)C(=O)NCF + hydrogen ([H][H]) → fluoromethane (CF) + CC(N)C(N)=O; broken C-N in CC(N)C(=O)NCF 103.1, H-H in hydrogen ([H][H]) 104.1; formed C-H in fluoromethane (CF) 101.0, N-H in CC(N)C(N)=O 113.8; ΔH 207.2 - 214.8 = -7.6 kcal/mol